Distorted molecules: computed positions (Å) and forces (meV/Å, ±9); atoms in the order of the SMILES, hydrogens last

CC(=O)Oc1ccc([C@@H]2CO2)s1

Energy above the relaxed shape: 1350 meV

Positions:
C1 -3.526 -2.343 -1.153
C2 -2.284 -1.666 -0.469
O3 -1.792 -2.082 0.479
O4 -1.882 -0.573 -1.182
C5 -0.865 0.112 -0.565
C6 -0.864 1.201 0.099
C7 0.436 1.638 0.546
C8 1.445 0.899 -0.033
C9 2.999 1.068 0.154
C10 3.569 1.062 1.493
O11 3.324 2.252 0.814
S12 0.752 -0.384 -0.915
H13 -4.325 -1.690 -1.131
H14 -3.796 -3.233 -0.715
H15 -3.231 -2.502 -2.138
H16 -1.705 1.727 0.406
H17 0.625 2.601 1.140
H18 3.512 0.651 -0.624
H19 4.513 0.657 1.637
H20 2.807 0.858 2.321

Forces:
C1 2871 1920 609
C2 -4068 -524 -3907
O3 2449 -1147 3953
O4 -218 332 316
C5 1308 -3355 -3000
C6 822 3626 3268
C7 744 1604 -149
C8 1158 539 1156
C9 -4739 -383 1433
C10 -3702 -1215 1865
O11 1216 1350 -762
S12 567 -1008 -613
H13 -1619 1444 -70
H14 -214 -1886 1260
H15 220 -308 -1858
H16 -1521 700 347
H17 -343 -1743 -946
H18 1826 -222 -2086
H19 1928 -14 217
H20 1317 291 -1033

C[S@@](=O)CSSCS

Energy above the relaxed shape: 442 meV

Positions:
C1 1.121 -2.316 -0.027
S2 0.884 -1.051 -1.273
O3 -0.455 -0.787 -1.304
C4 1.706 0.306 -0.386
S5 1.068 0.737 1.249
S6 -0.324 2.170 0.875
C7 -1.872 1.234 0.708
S8 -3.172 2.394 0.258
H9 2.185 -2.492 0.117
H10 0.642 -1.993 0.895
H11 0.641 -3.214 -0.411
H12 1.631 1.176 -1.037
H13 2.755 0.022 -0.282
H14 -1.744 0.451 -0.034
H15 -2.146 0.811 1.671
H16 -2.805 2.527 -1.021

Forces:
C1 223 -13 32
S2 7965 -1572 252
O3 -8390 1661 -394
C4 195 -89 17
S5 -9 -6 23
S6 14 32 0
C7 31 -35 -10
S8 -27 -7 -17
H9 0 -54 38
H10 -11 -6 27
H11 8 7 -2
H12 -2 16 4
H13 23 51 21
H14 -28 11 19
H15 2 -2 -12
H16 6 6 2